**Conformers, computed (isolated molecules, atoms numbered as in the SMILES, hydrogens last, ±0.004 eV)**

CN(Cc1ccccc1)C(=O)CS(C)(=O)=O:

conformer: shape, energy above the lowest (eV)
- 1: C1-N2-C3-C4 64°; N2-C3-C4-C5 33°; C1-N2-C10-O11 -175°; N2-C10-C12-S13 -99°; C10-C12-S13-C14 -67°, 0.000
- 2: C1-N2-C3-C4 -97°; N2-C3-C4-C5 7°; C1-N2-C10-O11 -3°; N2-C10-C12-S13 97°; C10-C12-S13-C14 62°, 0.021
- 3: C1-N2-C3-C4 -79°; N2-C3-C4-C5 -84°; C1-N2-C10-O11 170°; N2-C10-C12-S13 88°; C10-C12-S13-C14 52°, 0.036
- 4: C1-N2-C3-C4 -72°; N2-C3-C4-C5 -66°; C1-N2-C10-O11 177°; N2-C10-C12-S13 -92°; C10-C12-S13-C14 -59°, 0.039

CN(Cc1ccccc1)C(=O)C[SiH3]:

- 1: C1-N2-C3-C4 -75°; N2-C3-C4-C5 105°; C1-N2-C10-O11 171°; N2-C10-C12-Si13 -172°, 0.000
- 2: C1-N2-C3-C4 -72°; N2-C3-C4-C5 -68°; C1-N2-C10-O11 170°; N2-C10-C12-Si13 88°, 0.006
- 3: C1-N2-C3-C4 -75°; N2-C3-C4-C5 -60°; C1-N2-C10-O11 177°; N2-C10-C12-Si13 91°, 0.007
- 4: C1-N2-C3-C4 75°; N2-C3-C4-C5 -116°; C1-N2-C10-O11 -176°; N2-C10-C12-Si13 -93°, 0.007
- 5: C1-N2-C3-C4 -68°; N2-C3-C4-C5 108°; C1-N2-C10-O11 169°; N2-C10-C12-Si13 -84°, 0.009

CN(Cc1ccccc1)C(=O)Cc1cccs1:

- 1: C1-N2-C3-C4 -57°; N2-C3-C4-C5 -59°; C1-N2-C10-O11 1°; N2-C10-C12-C13 -83°; C10-C12-C13-C14 -49°, 0.000
- 2: C1-N2-C3-C4 67°; N2-C3-C4-C5 69°; C1-N2-C10-O11 -169°; N2-C10-C12-C13 -79°; C10-C12-C13-C14 125°, 0.008
- 3: C1-N2-C3-C4 -71°; N2-C3-C4-C5 -67°; C1-N2-C10-O11 170°; N2-C10-C12-C13 79°; C10-C12-C13-C14 -133°, 0.009
- 4: C1-N2-C3-C4 71°; N2-C3-C4-C5 -133°; C1-N2-C10-O11 -174°; N2-C10-C12-C13 -86°; C10-C12-C13-C14 -42°, 0.017
- 5: C1-N2-C3-C4 -78°; N2-C3-C4-C5 -69°; C1-N2-C10-O11 178°; N2-C10-C12-C13 -67°; C10-C12-C13-C14 -33°, 0.025